# Calculated conformers (isolated molecules, atoms numbered as in the SMILES, hydrogens last, ±0.004 eV)

## O/C(=C\C1CCC1)CS

| conformer | shape | ΔE (eV) |
| --- | --- | --- |
| 1 | H10-O1-C2-C3 -157°; C2-C3-C4-C5 -124°; O1-C2-C8-S9 -51°; C2-C8-S9-H21 -60° | 0.000 |
| 2 | H10-O1-C2-C3 -158°; C2-C3-C4-C5 178°; O1-C2-C8-S9 -51°; C2-C8-S9-H21 -59° | 0.053 |
| 3 | H10-O1-C2-C3 -159°; C2-C3-C4-C5 53°; O1-C2-C8-S9 -50°; C2-C8-S9-H21 -59° | 0.060 |
| 4 | H10-O1-C2-C3 0°; C2-C3-C4-C5 -178°; O1-C2-C8-S9 67°; C2-C8-S9-H21 -59° | 0.093 |

## O/C(=C\[C@@H]1CO1)CC(F)F

| conformer | shape | ΔE (eV) |
| --- | --- | --- |
| 1 | H11-O1-C2-C3 0°; C2-C3-C4-C5 66°; O1-C2-C7-C8 -63°; C2-C7-C8-F9 176°; hydrogen bond O1-H···O6 1.80 Å | 0.000 |
| 2 | H11-O1-C2-C3 2°; C2-C3-C4-C5 65°; O1-C2-C7-C8 64°; C2-C7-C8-F9 68°; hydrogen bond O1-H···O6 1.81 Å | 0.007 |
| 3 | H11-O1-C2-C3 0°; C2-C3-C4-C5 67°; O1-C2-C7-C8 167°; C2-C7-C8-F9 71°; hydrogen bond O1-H···O6 1.80 Å | 0.073 |
| 4 | H11-O1-C2-C3 1°; C2-C3-C4-C5 65°; O1-C2-C7-C8 -85°; C2-C7-C8-F9 65°; hydrogen bond O1-H···O6 1.81 Å | 0.089 |
| 5 | H11-O1-C2-C3 4°; C2-C3-C4-C5 62°; O1-C2-C7-C8 71°; C2-C7-C8-F9 169°; hydrogen bond O1-H···O6 1.81 Å | 0.094 |

## O/C(=C/[C@@H]1CO1)COC(F)(F)F

| conformer | shape | ΔE (eV) |
| --- | --- | --- |
| 1 | H13-O1-C2-C3 -161°; C2-C3-C4-C5 95°; O1-C2-C7-O8 -39°; C2-C7-O8-C9 172°; C7-O8-C9-F10 179°; hydrogen bond O1-H···O8 2.06 Å | 0.000 |
| 2 | H13-O1-C2-C3 161°; C2-C3-C4-C5 84°; O1-C2-C7-O8 45°; C2-C7-O8-C9 92°; C7-O8-C9-F10 62°; hydrogen bond O1-H···O8 2.19 Å | 0.007 |
| 3 | H13-O1-C2-C3 -163°; C2-C3-C4-C5 95°; O1-C2-C7-O8 -37°; C2-C7-O8-C9 -94°; C7-O8-C9-F10 177°; hydrogen bond O1-H···O8 2.11 Å | 0.011 |
| 4 | H13-O1-C2-C3 -5°; C2-C3-C4-C5 104°; O1-C2-C7-O8 -69°; C2-C7-O8-C9 -97°; C7-O8-C9-F10 58° | 0.068 |

## O/C(=C\[C@@H]1CO1)COC(F)(F)F

| conformer | shape | ΔE (eV) |
| --- | --- | --- |
| 1 | H13-O1-C2-C3 1°; C2-C3-C4-C5 67°; O1-C2-C7-O8 -178°; C2-C7-O8-C9 -178°; C7-O8-C9-F10 62°; hydrogen bond O1-H···O6 1.81 Å | 0.000 |
| 2 | H13-O1-C2-C3 1°; C2-C3-C4-C5 68°; O1-C2-C7-O8 -177°; C2-C7-O8-C9 -109°; C7-O8-C9-F10 -63°; hydrogen bond O1-H···O6 1.81 Å | 0.021 |
| 3 | H13-O1-C2-C3 -1°; C2-C3-C4-C5 68°; O1-C2-C7-O8 -68°; C2-C7-O8-C9 174°; C7-O8-C9-F10 178°; hydrogen bond O1-H···O6 1.82 Å | 0.034 |
| 4 | H13-O1-C2-C3 -1°; C2-C3-C4-C5 66°; O1-C2-C7-O8 -62°; C2-C7-O8-C9 -67°; C7-O8-C9-F10 -167°; hydrogen bond O1-H···O6 1.82 Å | 0.038 |
| 5 | H13-O1-C2-C3 4°; C2-C3-C4-C5 64°; O1-C2-C7-O8 68°; C2-C7-O8-C9 -168°; C7-O8-C9-F10 63°; hydrogen bond O1-H···O6 1.82 Å | 0.041 |

## O/C(=C/[C@@H]1CO1)Cc1cccs1

| conformer | shape | ΔE (eV) |
| --- | --- | --- |
| 1 | H13-O1-C2-C3 160°; C2-C3-C4-C5 104°; O1-C2-C7-C8 53°; C2-C7-C8-C9 -102° | 0.000 |
| 2 | H13-O1-C2-C3 -161°; C2-C3-C4-C5 101°; O1-C2-C7-C8 -50°; C2-C7-C8-C9 105° | 0.015 |
| 3 | H13-O1-C2-C3 6°; C2-C3-C4-C5 75°; O1-C2-C7-C8 83°; C2-C7-C8-C9 114° | 0.022 |
| 4 | H13-O1-C2-C3 160°; C2-C3-C4-C5 115°; O1-C2-C7-C8 60°; C2-C7-C8-C9 79° | 0.025 |